Reaction thermochemistry, computed (gas phase, 298.15 K, from a machine-learned potential, ±3 kJ/mol)

reaction: type, reaction enthalpy (kJ/mol), ΔG (kJ/mol)
- C#CCBC(Cl)B(O)O + hydrogen chloride (Cl) -> C#CCBCB(O)O + chlorine (ClCl): reverse of the chlorination of a saturated carbon, 104.7, 101.9
- C#CCBCC(C)(O)C#N -> C#CCBCC(C)=O + hydrogen cyanide (C#N): reverse of the addition of hydrogen cyanide to the carbonyl group, 33.8, -16.8